Bond strengths (calculated, isolated molecules, 298.15 K, ±2 kJ/mol)

C#CCCc1cccc(S(C)(=O)=O)c1

bond: radicals formed | bond dissociation enthalpy (kJ/mol)
C-H: [C]#CCCc1cccc(S(C)(=O)=O)c1 + hydrogen atom, [H] | 557.2
C-C: [C]#C + [CH2]Cc1cccc(S(C)(=O)=O)c1 | 526.2
C-H: C#CCCc1cc[c]c(S(C)(=O)=O)c1 + hydrogen atom, [H] | 480.4
C-H: C#CCCc1[c]c(S(C)(=O)=O)ccc1 + hydrogen atom, [H] | 478.8
C-H: C#CCCc1c[c]cc(S(C)(=O)=O)c1 + hydrogen atom, [H] | 473.2
C-H: C#CCCc1[c]ccc(S(C)(=O)=O)c1 + hydrogen atom, [H] | 471.8
C-C: C#CC[CH2] + CS(=O)(=O)c1c[c]ccc1 | 438.2
C-H: C#CCCc1cccc(S([CH2])(=O)=O)c1 + hydrogen atom, [H] | 437.1
C-H: C#C[CH]Cc1cccc(S(C)(=O)=O)c1 + hydrogen atom, [H] | 375.6
C-H: C#CC[CH]c1cccc(S(C)(=O)=O)c1 + hydrogen atom, [H] | 375.2
C-S: C#CCCc1c[c]ccc1 + C[S](=O)=O | 349.1
C-S: C#CCCc1cccc([S](=O)=O)c1 + methyl radical, [CH3] | 301.0
C-C: C#C[CH2] + [CH2]c1cccc(S(C)(=O)=O)c1 | 281.4

COCC(C)c1ccccc1

C-H: COCC(C)c1cc[c]cc1 + hydrogen atom, [H] | 472.3
C-H: COCC(C)c1c[c]ccc1 + hydrogen atom, [H] | 470.7
C-H: COCC(C)c1[c]cccc1 + hydrogen atom, [H] | 468.4
C-C: C[CH]COC + phenyl radical, [c]1ccccc1 | 426.7
C-H: [CH2]C(COC)c1ccccc1 + hydrogen atom, [H] | 424.9
C-H: [CH2]OCC(C)c1ccccc1 + hydrogen atom, [H] | 402.7
C-H: CO[CH]C(C)c1ccccc1 + hydrogen atom, [H] | 398.2
C-H: COC[C](C)c1ccccc1 + hydrogen atom, [H] | 370.0
C-O: methoxy radical, C[O] + [CH2]C(C)c1ccccc1 | 360.8
C-O: methyl radical, [CH3] + CC(C[O])c1ccccc1 | 349.2
C-C: COC[CH]c1ccccc1 + methyl radical, [CH3] | 327.7
C-C: [CH2]OC + C[CH]c1ccccc1 | 308.6

O=[N+]([O-])c1nc(Cl)cs1

C-H: O=[N+]([O-])c1nc(Cl)[c]s1 + hydrogen atom, [H] | 501.9
C-Cl: O=[N+]([O-])c1n[c]cs1 + chlorine atom, [Cl] | 404.0
C-N: O=[N+][O-] + Clc1cs[c]n1 | 272.2

CC(C)CNC(=O)CC1CO1

N-H: CC(C)C[N]C(=O)CC1CO1 + hydrogen atom, [H] | 458.2
C-H: CC(C)CNC(=O)CC1[CH]O1 + hydrogen atom, [H] | 436.7
C-H: CC(C)CNC(=O)C[C]1CO1 + hydrogen atom, [H] | 429.1
C-H: [CH2]C(C)CNC(=O)CC1CO1 + hydrogen atom, [H] | 426.0
C-N: CC(C)C[NH] + O=[C]CC1CO1 | 415.7
C-N: [CH2]C(C)C + [NH]C(=O)CC1CO1 | 415.2
C-H: C[C](C)CNC(=O)CC1CO1 + hydrogen atom, [H] | 409.9
C-H: CC(C)CNC(=O)[CH]C1CO1 + hydrogen atom, [H] | 395.0
C-C: [CH2]C(=O)NCC(C)C + [CH]1CO1 | 394.7
C-H: CC(C)[CH]NC(=O)CC1CO1 + hydrogen atom, [H] | 392.7
C-C: methyl radical, [CH3] + C[CH]CNC(=O)CC1CO1 | 376.4
C-C: CC(C)CN[C]=O + [CH2]C1CO1 | 364.1
C-C: isopropyl radical, C[CH]C + [CH2]NC(=O)CC1CO1 | 343.6

Nc1ccc(C2CC=CCC2)cc1

C-H: Nc1[c]cc(C2CC=CCC2)cc1 + hydrogen atom, [H] | 472.7
C-H: Nc1c[c]c(C2CC=CCC2)cc1 + hydrogen atom, [H] | 467.7
C-H: Nc1ccc(C2CC=[C]CC2)cc1 + hydrogen atom, [H] | 458.1
C-H: Nc1ccc(C2C[C]=CCC2)cc1 + hydrogen atom, [H] | 456.4
C-N: amino radical, [NH2] + [c]1ccc(C2CC=CCC2)cc1 | 434.5
C-C: Nc1cc[c]cc1 + [CH]1CC=CCC1 | 428.6
C-H: Nc1ccc(C2[CH]CC=CC2)cc1 + hydrogen atom, [H] | 413.2
N-H: [NH]c1ccc(C2CC=CCC2)cc1 + hydrogen atom, [H] | 376.0
C-H: Nc1ccc([C]2CC=CCC2)cc1 + hydrogen atom, [H] | 365.4
C-H: Nc1ccc(C2[CH]C=CCC2)cc1 + hydrogen atom, [H] | 352.1
C-H: Nc1ccc(C2C[CH]C=CC2)cc1 + hydrogen atom, [H] | 350.5

CC(C)(C)C1COC(=O)C1CO

O-H: CC(C)(C)C1COC(=O)C1C[O] + hydrogen atom, [H] | 447.8
C-H: [CH2]C(C)(C)C1COC(=O)C1CO + hydrogen atom, [H] | 426.0
C-O: [CH2]C1C(=O)OCC1C(C)(C)C + hydroxyl radical, [OH] | 404.6
C-H: CC(C)(C)[C]1COC(=O)C1CO + hydrogen atom, [H] | 404.0
C-H: CC(C)(C)C1[CH]OC(=O)C1CO + hydrogen atom, [H] | 402.5
C-H: CC(C)(C)C1COC(=O)C1[CH]O + hydrogen atom, [H] | 393.6
C-H: CC(C)(C)C1COC(=O)[C]1CO + hydrogen atom, [H] | 387.5
C-C: methyl radical, [CH3] + C[C](C)C1COC(=O)C1CO | 359.4
C-C: tert-butyl radical, C[C](C)C + O=C1OC[CH]C1CO | 353.7
C-C: CC(C)(C)C1[CH]C(=O)OC1 + [CH2]O | 346.4

N#CC1CC(CO)CCC1F

C-C: [C]#N + OCC1C[CH]C(F)CC1 | 500.9
C-F: N#CC1[CH]CCC(CO)C1 + fluorine atom, [F] | 481.3
O-H: N#CC1CC(C[O])CCC1F + hydrogen atom, [H] | 438.8
C-H: N#CC1[CH]C(CO)CCC1F + hydrogen atom, [H] | 422.9
C-H: N#CC1CC(CO)C[CH]C1F + hydrogen atom, [H] | 420.7
C-H: N#CC1CC(CO)[CH]CC1F + hydrogen atom, [H] | 418.8
C-H: N#CC1CC(CO)CC[C]1F + hydrogen atom, [H] | 416.4
C-H: N#CC1C[C](CO)CCC1F + hydrogen atom, [H] | 405.2
C-H: N#CC1CC([CH]O)CCC1F + hydrogen atom, [H] | 398.6
C-O: [CH2]C1CCC(F)C(C#N)C1 + hydroxyl radical, [OH] | 394.7
C-H: N#C[C]1CC(CO)CCC1F + hydrogen atom, [H] | 385.8
C-C: N#CC1C[CH]CCC1F + [CH2]O | 361.8